Computed conformers (gas phase, atoms numbered as in the SMILES, hydrogens last, machine-learned potential, ±0.4 kJ/mol)

**COc1nncc2c(C(=O)Oc3cccc(C)c3)[nH]c(C#N)c12**

| conformer | shape | energy above the lowest (kJ/mol) |
| --- | --- | --- |
| 1 | C1-O2-C3-N4 0°; C7-C8-C9-O10 179°; C8-C9-O11-C12 -179°; C9-O11-C12-C13 114° | 0.0 |
| 2 | C1-O2-C3-N4 -1°; C7-C8-C9-O10 179°; C8-C9-O11-C12 180°; C9-O11-C12-C13 -75° | 0.1 |
| 3 | C1-O2-C3-N4 0°; C7-C8-C9-O10 180°; C8-C9-O11-C12 179°; C9-O11-C12-C13 89° | 0.3 |
| 4 | C1-O2-C3-N4 0°; C7-C8-C9-O10 0°; C8-C9-O11-C12 179°; C9-O11-C12-C13 120° | 4.0 |
| 5 | C1-O2-C3-N4 0°; C7-C8-C9-O10 0°; C8-C9-O11-C12 -180°; C9-O11-C12-C13 72° | 4.5 |

**COP(=O)(CN(C)C)OC**

| conformer | shape | energy above the lowest (kJ/mol) |
| --- | --- | --- |
| 1 | C1-O2-P3-O4 -46°; O2-P3-C5-N6 -173°; P3-C5-N6-C7 -81°; O2-P3-O9-C10 -161° | 0.0 |
| 2 | C1-O2-P3-O4 -41°; O2-P3-C5-N6 76°; P3-C5-N6-C7 77°; O2-P3-O9-C10 -159° | 7.0 |
| 3 | C1-O2-P3-O4 -51°; O2-P3-C5-N6 20°; P3-C5-N6-C7 69°; O2-P3-O9-C10 79° | 8.1 |
| 4 | C1-O2-P3-O4 -176°; O2-P3-C5-N6 -48°; P3-C5-N6-C7 170°; O2-P3-O9-C10 87° | 9.1 |
| 5 | C1-O2-P3-O4 -160°; O2-P3-C5-N6 -173°; P3-C5-N6-C7 158°; O2-P3-O9-C10 -160° | 11.4 |

**CCO[C@@H]1C[C@@H](S)C[C@H]([C@H](CC(N)=O)c2ccno2)C1**

| conformer | shape | energy above the lowest (kJ/mol) |
| --- | --- | --- |
| 1 | C1-C2-O3-C4 178°; C2-O3-C4-C5 -160°; C5-C6-S7-H30 -63°; C8-C9-C10-C11 74°; C9-C10-C11-C12 66°; O3 on C4 equatorial; S7 on C6 axial; C10 on C9 equatorial | 0.0 |
| 2 | C1-C2-O3-C4 175°; C2-O3-C4-C5 -162°; C5-C6-S7-H30 66°; C8-C9-C10-C11 178°; C9-C10-C11-C12 -179°; O3 on C4 equatorial; S7 on C6 axial; C10 on C9 equatorial | 1.0 |
| 3 | C1-C2-O3-C4 83°; C2-O3-C4-C5 -154°; C5-C6-S7-H30 -66°; C8-C9-C10-C11 -165°; C9-C10-C11-C12 -63°; O3 on C4 equatorial; S7 on C6 axial; C10 on C9 equatorial | 1.7 |
| 4 | C1-C2-O3-C4 -178°; C2-O3-C4-C5 -80°; C5-C6-S7-H30 -63°; C8-C9-C10-C11 65°; C9-C10-C11-C12 166°; O3 on C4 equatorial; S7 on C6 axial; C10 on C9 equatorial | 9.5 |
| 5 | C1-C2-O3-C4 178°; C2-O3-C4-C5 -81°; C5-C6-S7-H30 64°; C8-C9-C10-C11 172°; C9-C10-C11-C12 -180° | 16.4 |

**C=CCC(OC)(OC)N(C)C**

| conformer | shape | energy above the lowest (kJ/mol) |
| --- | --- | --- |
| 1 | C1-C2-C3-C4 131°; C2-C3-C4-O5 56°; C3-C4-O5-C6 57°; C3-C4-O7-C8 179°; C3-C4-N9-C10 -52° | 0.0 |
| 2 | C1-C2-C3-C4 122°; C2-C3-C4-O5 -174°; C3-C4-O5-C6 -179°; C3-C4-O7-C8 -56°; C3-C4-N9-C10 53° | 3.6 |
| 3 | C1-C2-C3-C4 -133°; C2-C3-C4-O5 -177°; C3-C4-O5-C6 58°; C3-C4-O7-C8 -177°; C3-C4-N9-C10 63° | 5.4 |
| 4 | C1-C2-C3-C4 136°; C2-C3-C4-O5 63°; C3-C4-O5-C6 58°; C3-C4-O7-C8 -179°; C3-C4-N9-C10 157° | 8.6 |
| 5 | C1-C2-C3-C4 -138°; C2-C3-C4-O5 -40°; C3-C4-O5-C6 -65°; C3-C4-O7-C8 -71°; C3-C4-N9-C10 -52° | 10.6 |